## Isomers (computed, gas phase, 298.15 K)

### C20H26N2 (±0.04 eV)

| isomer | relative enthalpy (eV) |
| --- | --- |
| C[C@H](c1ccc2nnccc2c1)[C@@H]1C[C@@H]2CCCCC[C@@H]2C1 | 0.983 |
| c1ncc2ccc(CCC[C@H]3CCC[C@H]4CC[C@H]4C3)cc2n1 | 0.846 |
| CN(C)c1cc(CCCc2ccccc2)c2c(c1)CNCC2 | 0.788 |
| c1ccc(CC[C@H]2CNCC[C@H]2CCc2ccncc2)cc1 | 0.506 |
| c1ccc2cc(NC[C@H]3CCC[C@H]4CCNC[C@@H]43)ccc2c1 | 0.000 |

### C12H15ClFN3O2S (±0.013 eV)

| isomer | relative enthalpy (eV) |
| --- | --- |
| C=C[C@H]1C[C@H](NS(=O)(=O)c2ncc(Cl)cc2N)C[C@@H]1F | 0.028 |
| C=C[C@H]1C[C@@H](NS(=O)(=O)c2ncc(Cl)cc2N)C[C@@H]1F | 0.022 |
| C=C[C@H]1C[C@H](NS(=O)(=O)c2ncc(Cl)cc2N)C[C@H]1F | 0.012 |
| C=C[C@H]1C[C@@H](NS(=O)(=O)c2ncc(Cl)cc2N)C[C@H]1F | 0.000 |

### C3H5NOS (±0.013 eV)

| isomer | relative enthalpy (eV) |
| --- | --- |
| [C-]#[N+]C[S@](C)=O | 1.538 |
| NC(=C=O)CS | 0.647 |
| NCC(S)=C=O | 0.457 |
| NCC(=S)C=O | 0.401 |
| O=CC/N=C\S | 0.357 |
| N#CCSCO | 0.000 |

### C14H22BF4NO4 (±0.015 eV)

| isomer | relative enthalpy (eV) |
| --- | --- |
| CC(=O)[C@H]1[C@H]2C[C@@H](N)C[C@H]2[C@@H](B(O)O)[C@H](F)CC[C@H]1OC(F)(F)F | 0.221 |
| CC(=O)[C@H]1[C@H]2C[C@@H](N)C[C@H]2[C@H](B(O)O)[C@@H](F)CC[C@@H]1OC(F)(F)F | 0.040 |
| CC(=O)[C@H]1[C@@H]2C[C@H](N)C[C@H]2[C@@H](B(O)O)[C@@H](F)CC[C@@H]1OC(F)(F)F | 0.000 |

### C6H9F2NO (±0.009 eV)

| isomer | relative enthalpy (eV) |
| --- | --- |
| CN(/C=C\C(F)F)CC=O | 0.244 |
| CN(/C=C/C(F)F)CC=O | 0.000 |

### C5H9NO2 (±0.008 eV)

| isomer | relative enthalpy (eV) |
| --- | --- |
| CC(=O)/N=C\CCO | 0.059 |
| CC(=O)/N=C/CCO | 0.000 |